Calculated isomers (gas phase, 298.15 K)

C5H7ClF3NO (±0.9 kJ/mol):

isomer                 relative enthalpy (kJ/mol)
C/N=C(\CCl)COC(F)(F)F  0.0
C/N=C(/CCl)COC(F)(F)F  2.1

C9H9NO2S (±1 kJ/mol):

isomer                        relative enthalpy (kJ/mol)
O=C(S)/C=C\[C@@H](O)c1ccncc1  0.9
O=C(S)/C=C/[C@@H](O)c1ccncc1  0.0

C17H23N5OS (±4 kJ/mol):

isomer                                                       relative enthalpy (kJ/mol)
CC(C)(CCO)c1c(CNN)ccc2nc(Cc3ccn[nH]3)sc12                    100.7
C=Cc1nnc2c(n1)C[C@@H](NC(=O)[C@@H]1CCC[C@H]3NCS[C@H]31)CC2   0.0
O=C(NC#CCNc1cnncn1)[C@@H]1CCCCC[C@H]2SCC[C@@H]21             189.6
C#Cc1cnc(CCS[C@@H]2C[C@@H]3[C@@H]4NCCNC[C@H]4C[C@@H]3O2)nn1  297.3
CS[C@@H]1C[C@@H](OCc2cncc3nncnc23)CC[C@@H]2NCC[C@@H]21       130.2
C#CN(C(=O)c1cc[nH]c1)[C@@]12NC[C@H]3CCNCC[C@@H]3[C@@H]1NCS2  192.2

C9H14O3 (±2 kJ/mol):

isomer                          relative enthalpy (kJ/mol)
CC(=O)CC[C@@H](CC=O)[C@@H]1CO1  90.9
CC(=O)O[C@@H](C=O)CC1CCC1       26.6
O=CC[C@@H](CCC(=O)O)C1CC1       0.0